Dissociation curves, computed (isolated molecules, molecules kept rigid in the shapes that they have in contact, zero with the same shapes far apart, ±0.4 kJ/mol)

**S/C=C/CCl and C#N (hydrogen cyanide), S···C**

distance (Å): energy (kJ/mol)
3.28: -9
3.48: -14
3.68: -16
3.88: -15
4.08: -13
4.38: -10
4.68: -8
5.18: -5
5.68: -3
6.68: -1
7.68: 0
9.68: 0

**O[C@@H](S)C(F)F and CF (fluoromethane), S···C**

3.45: -11
3.65: -21
3.85: -24
4.05: -22
4.25: -20
4.55: -15
4.85: -11
5.35: -7
5.85: -4
6.85: -2
7.85: -1
9.85: 0

**C (methane) and CC=O (acetaldehyde), C···C**

3.31: -1
3.51: -4
3.71: -5
3.91: -5
4.11: -4
4.41: -3
4.71: -2
5.21: -1
5.71: -1
6.71: 0
7.71: 0
9.71: 0

**N/N=C/C=O and CF (fluoromethane), C···C**

3.23: -10
3.43: -17
3.63: -19
3.83: -18
4.03: -16
4.33: -13
4.63: -10
5.13: -7
5.63: -5
6.63: -3
7.63: -2
9.63: -1